# Calculated electron affinities of radicals (isolated molecules, 298.15 K, ±0.5 kcal/mol)

{"radical": "C=CC([CH]C(N)=O)=NC", "anion": "C=CC([CH-]C(N)=O)=NC", "electron_affinity_kcal_per_mol": 49.1}
{"radical": "C=CC(CC([NH])=O)=NC", "anion": "C=CC(CC([NH-])=O)=NC", "electron_affinity_kcal_per_mol": 73.8}